# Conformers, computed (isolated molecules, atoms numbered as in the SMILES, hydrogens last, ±0.1 kcal/mol)

## CC(=O)N[N@@]1C[C@H]1CO

conformer,shape,ΔE (kcal/mol)
1,C1-C2-N4-N5 -161°; C2-N4-N5-C6 -148°; C6-C7-C8-O9 164°; C7-C8-O9-H19 -59°; hydrogen bond O9-H···O3 1.88 Å,0.00
2,C1-C2-N4-N5 8°; C2-N4-N5-C6 138°; C6-C7-C8-O9 10°; C7-C8-O9-H19 171°; hydrogen bond N4-H···O9 2.16 Å,3.05
3,C1-C2-N4-N5 167°; C2-N4-N5-C6 74°; C6-C7-C8-O9 136°; C7-C8-O9-H19 65°,3.43
4,C1-C2-N4-N5 21°; C2-N4-N5-C6 138°; C6-C7-C8-O9 142°; C7-C8-O9-H19 -65°,3.60
5,C1-C2-N4-N5 -28°; C2-N4-N5-C6 94°; C6-C7-C8-O9 10°; C7-C8-O9-H19 62°,4.15

## CC(=O)N[N@@]1C[C@H]1Cl

conformer,shape,ΔE (kcal/mol)
1,C1-C2-N4-N5 -18°; C2-N4-N5-C6 165°,0.00
2,C1-C2-N4-N5 166°; C2-N4-N5-C6 70°,0.57
3,C1-C2-N4-N5 -163°; C2-N4-N5-C6 -155°,2.34

## CC(=O)N[N@@]1C[C@@H]1N(C)C

conformer,shape,ΔE (kcal/mol)
1,C1-C2-N4-N5 -163°; C2-N4-N5-C6 -141°; C6-C7-N8-C9 -151°,0.00
2,C1-C2-N4-N5 15°; C2-N4-N5-C6 129°; C6-C7-N8-C9 -149°,0.70
3,C1-C2-N4-N5 175°; C2-N4-N5-C6 -31°; C6-C7-N8-C9 89°,0.75
4,C1-C2-N4-N5 -12°; C2-N4-N5-C6 160°; C6-C7-N8-C9 -149°,0.79
5,C1-C2-N4-N5 163°; C2-N4-N5-C6 72°; C6-C7-N8-C9 86°,1.12

## CC(=O)N[N@@]1C[C@H]1N(C)C

conformer,shape,ΔE (kcal/mol)
1,C1-C2-N4-N5 -19°; C2-N4-N5-C6 163°; C6-C7-N8-C9 -81°,0.00
2,C1-C2-N4-N5 -174°; C2-N4-N5-C6 89°; C6-C7-N8-C9 -77°; hydrogen bond N4-H···N8 2.14 Å,2.61
3,C1-C2-N4-N5 172°; C2-N4-N5-C6 166°; C6-C7-N8-C9 -80°,2.78

## CC(=O)N[N@@]1C[C@H]1[Si](C)(C)C

conformer,shape,ΔE (kcal/mol)
1,C1-C2-N4-N5 17°; C2-N4-N5-C6 173°; C6-C7-Si8-C9 -109°,0.00
2,C1-C2-N4-N5 163°; C2-N4-N5-C6 71°; C6-C7-Si8-C9 129°,0.33
3,C1-C2-N4-N5 -162°; C2-N4-N5-C6 -145°; C6-C7-Si8-C9 173°,0.81
4,C1-C2-N4-N5 -26°; C2-N4-N5-C6 93°; C6-C7-Si8-C9 132°,0.88

## CC(=O)N[N@@]1C[C@@H]1c1ccc(N)cc1

conformer,shape,ΔE (kcal/mol)
1,C1-C2-N4-N5 25°; C2-N4-N5-C6 -162°; C6-C7-C8-C9 135°; C10-C11-N12-H24 155°,0.00
2,C1-C2-N4-N5 -16°; C2-N4-N5-C6 174°; C6-C7-C8-C9 136°; C10-C11-N12-H24 27°,0.23
3,C1-C2-N4-N5 165°; C2-N4-N5-C6 73°; C6-C7-C8-C9 -42°; C10-C11-N12-H24 -27°,0.37
4,C1-C2-N4-N5 -165°; C2-N4-N5-C6 -139°; C6-C7-C8-C9 -140°; C10-C11-N12-H24 -156°,0.40
5,C1-C2-N4-N5 -25°; C2-N4-N5-C6 100°; C6-C7-C8-C9 131°; C10-C11-N12-H24 27°,0.79